# Computed electron affinities of radicals (isolated molecules, 298.15 K, ±0.5 kcal/mol)

| radical | anion | electron affinity (kcal/mol) |
| --- | --- | --- |
| C#CCC1[N]C1C(=C)C | C#CCC1[N-]C1C(=C)C | 32.5 |
| C#CC1NC1C[NH] | C#CC1NC1C[NH-] | 32.8 |
| C#CC1[N]C1CN | C#CC1[N-]C1CN | 34.9 |
| C#CC1[N]C1N(C)C | C#CC1[N-]C1N(C)C | 37.1 |
| C#CCC1N[C]1C(N)=O | C#CCC1N[C-]1C(N)=O | 37.3 |
| C=C(C)C1[N]C1CC#N | C=C(C)C1[N-]C1CC#N | 40.7 |
| C#CCC1NC1[CH]C#N | C#CCC1NC1[CH-]C#N | 40.7 |
| C=C(C)C1NC1[CH]C#N | C=C(C)C1NC1[CH-]C#N | 41.4 |
| C#CCC1[N]C1CC#N | C#CCC1[N-]C1CC#N | 42.3 |
| C#CCC1[N]C1C(N)=O | C#CCC1[N-]C1C(N)=O | 45.3 |
| [C]#CC1NC1N(C)C | [C-]#CC1NC1N(C)C | 69.1 |
| [C]#CC1NC1CN | [C-]#CC1NC1CN | 74.2 |
| C#CCC1NC1C([NH])=O | C#CCC1NC1C([NH-])=O | 75.0 |
| [C]#CCC1NC1C(=C)C | [C-]#CCC1NC1C(=C)C | 76.1 |
| [C]#CCC1NC1C(N)=O | [C-]#CCC1NC1C(N)=O | 80.6 |
| [C]#CCC1NC1CC#N | [C-]#CCC1NC1CC#N | 80.8 |